## Reaction enthalpies from bond strengths (calculated, gas phase, 298.15 K, bond dissociation enthalpies in kJ/mol, from a machine-learned potential, ±1.9 kJ/mol)

C#CCOCCC + water (O) -> C#CCOCCO + methane (C): ΔH 35 kJ/mol
  broken: C-C in C#CCOCCC 379, O-H in water (O) 496
  formed: C-O in C#CCOCCO 402, C-H in methane (C) 438

C#CCOCCO + hydrogen sulfide (S) -> C#CCS + ethylene glycol (OCCO): ΔH -15 kJ/mol
  broken: C-O in C#CCOCCO 304, S-H in hydrogen sulfide (S) 380
  formed: C-S in C#CCS 257, O-H in ethylene glycol (OCCO) 442